Conformers of CC(=O)[C@@]1(CCO)COCC[C@@H]2NCC[C@@H]21, computed (isolated molecules, atoms numbered as in the SMILES, hydrogens last, ±0.4 kJ/mol)

| conformer | shape | energy above the lowest (kJ/mol) |
| --- | --- | --- |
| 1 | C1-C2-C4-C5 -68°; C2-C4-C5-C6 -56°; C4-C5-C6-O7 -178°; C5-C6-O7-H24 -178° | 0.00 |
| 2 | C1-C2-C4-C5 -151°; C2-C4-C5-C6 63°; C4-C5-C6-O7 64°; C5-C6-O7-H24 23°; hydrogen bond O7-H···O9 1.99 Å | 2.72 |
| 3 | C1-C2-C4-C5 171°; C2-C4-C5-C6 -63°; C4-C5-C6-O7 -91°; C5-C6-O7-H24 27°; hydrogen bond O7-H···N13 1.88 Å | 3.06 |
| 4 | C1-C2-C4-C5 -54°; C2-C4-C5-C6 -67°; C4-C5-C6-O7 66°; C5-C6-O7-H24 -165° | 3.15 |
| 5 | C1-C2-C4-C5 -140°; C2-C4-C5-C6 77°; C4-C5-C6-O7 -51°; C5-C6-O7-H24 179° | 6.01 |